Heats of reaction (calculated, isolated molecules, 298.15 K, from a machine-learned potential, ±0.8 kcal/mol):

reaction	type	heat of reaction (kcal/mol)	Gibbs energy of reaction (kcal/mol)	log10 K
O=C(C=C(O)c1ccco1)CCl + methanol (CO) → COC(O)(C=C(O)c1ccco1)CCl	addition of methanol to the carbonyl group	-2.0	11.2	-8.2
O=C(C=C(O)c1cccs1)CS + chlorine (ClCl) → O=C(C=C(O)c1cccs1)C(S)Cl + hydrogen chloride (Cl)	chlorination of a saturated carbon	-26.0	-25.1	18.4
O=C(C=CO)CCF + water (O) → O=C(CCF)C(O)CO	addition of water to the C=C bond	1.6	12.5	-9.1